Geometry (calculated, isolated molecules, Å, at the energy minimum)

17
C4H7NO4Si
H 0.8036 1.3182 -1.0417
O 1.1531 0.8184 -1.8050
C 0.1084 -1.1376 -0.7260
H -0.2424 -1.5635 1.2619
O 0.3200 1.6019 0.5655
H -1.1706 -0.0129 3.5528
C 0.4416 -0.3212 -1.9479
Si 0.0708 0.6506 3.1132
H 1.2290 -0.0921 3.6447
C 0.0047 -0.7719 0.5627
O -1.4617 -1.0002 -3.1621
H 0.9285 -0.9582 -2.6818
H 0.1052 2.0638 3.5065
C 0.1557 0.5632 1.1964
O -1.4088 1.0642 -2.4803
N -0.9413 -0.0468 -2.6029
H -0.0959 -2.1759 -0.9560
SMILES: O=C([SiH3])/C=C\[C@H](O)[N+](=O)[O-]

24
C11H9NO3
H 0.6691 -4.1175 -1.6713
C 0.6745 -1.3926 -1.8592
C 0.7345 -0.0465 -1.8399
H 1.2525 -0.3473 0.8271
C 0.3260 1.4034 1.6285
H -0.9039 -3.8084 1.0104
C 0.3610 0.8388 -0.7288
O -0.3981 -5.5987 0.2339
H 1.0190 -1.8993 -2.7525
H 0.5765 1.1942 2.6564
H -0.3699 -1.7717 0.0191
C -0.3579 2.5660 1.3116
C -0.4164 -4.3877 0.2050
N -0.7424 3.4796 2.3944
H -0.5398 2.2866 -2.0357
C 0.1320 -2.2415 -0.8195
O -0.4480 3.1590 3.5361
C 0.1848 -3.5853 -0.8621
C -0.3034 2.0386 -1.0101
C 0.6853 0.5438 0.6003
H 1.0739 0.4521 -2.7400
C -0.6766 2.9045 0.0054
O -1.3336 4.5036 2.0861
H -1.1993 3.8261 -0.1954
SMILES: O=C/C=C/C=C\c1ccc([N+](=O)[O-])cc1

36
C13H20N2O
H -1.2229 1.7043 3.6862
O 1.0523 -0.4497 4.7118
H 1.6275 0.2557 -2.5388
N 1.5431 -1.7074 -1.8629
C 0.5942 1.0868 2.7314
C -2.6552 -0.8993 -3.3833
H 0.7981 1.4728 -0.9927
C -0.0487 0.9653 -0.5047
H -1.4489 0.9804 2.0918
C -2.3136 0.4390 -1.4190
H 1.7973 0.1117 4.9369
H 1.2669 -0.8860 -3.8273
C -0.4045 -0.4325 -2.6013
C 1.3187 0.5703 1.4513
C -0.9304 0.3148 -1.5356
H 2.9020 -0.2096 2.7415
C 1.0741 -0.6529 -2.7756
H -4.2449 -0.0495 -2.2157
C -0.8105 1.6402 2.6788
C -1.2774 -1.0271 -3.5120
H -0.8662 -1.5949 -4.3377
H 1.2699 1.7817 3.2410
H 0.8817 -0.7550 -0.0200
H -3.3128 -1.3685 -4.1013
C 1.9487 -0.5362 2.3235
N 0.4081 -0.0084 0.4819
H -0.0378 -0.9564 3.1080
H 2.0187 1.2805 0.9920
H -0.8418 2.6387 2.2412
C -3.1757 -0.1608 -2.3290
C 0.8101 -0.3135 3.3326
H -0.6195 1.7404 0.0061
H 2.0618 -1.5221 1.8763
H 1.0336 -2.5629 -2.0472
H 2.5212 -1.9053 -2.0321
H -2.7173 1.0151 -0.5962
SMILES: C[C@@H]1[C@H](NCc2ccccc2CN)C[C@H]1O

28
C10H12N4O2
N 0.1413 1.5358 -1.5462
H 0.6879 1.3800 0.8694
C 0.1130 -0.8322 3.2001
H -1.4921 -0.7293 1.1112
C -0.0625 0.3685 -0.8680
C -0.5085 -2.1507 2.9954
C -1.0063 -3.2329 2.8121
O -0.7536 0.2219 2.7984
C 1.2547 -0.6997 0.9685
C -1.0225 0.2123 1.4091
H -1.4520 -4.1849 2.6615
O -0.4942 -0.6347 -1.4160
N 0.1076 2.8330 -3.5324
C 0.2643 0.4078 0.6036
N -0.2479 2.6004 -4.8524
N -0.5729 0.7466 -3.7168
H 0.2552 -0.6810 4.2689
H 0.5029 2.3431 -1.0684
H 0.8490 -1.6514 0.6227
C 1.4552 -0.7271 2.4779
H -0.9880 0.8717 -5.8273
H 1.9356 0.1954 2.8087
C -0.6457 1.3619 -4.9343
C -0.0996 1.7129 -2.8979
H -1.7236 1.0266 1.2376
H 2.2066 -0.5420 0.4606
H 2.0905 -1.5629 2.7690
H -0.7945 -0.1891 -3.4149
SMILES: C#C[C@H]1CC[C@@H](C(=O)Nc2nnc[nH]2)CO1

20
C8H10O2
C -0.9649 1.8897 0.4553
H -2.1495 -1.1519 -0.3334
C -1.5091 -0.3995 0.1187
H -1.2495 -0.7392 1.1215
H 3.0426 -3.4527 -0.5493
C 0.1080 1.3005 -0.4412
C -0.2173 -0.1765 -0.6932
H 3.8504 -2.1154 0.2686
H 2.7664 -3.1747 1.1705
C 2.9242 -2.6841 0.2121
C -2.1586 0.9888 0.1815
O -1.1715 3.2512 0.2141
H -0.6321 1.7178 1.4904
H -0.4472 -0.2338 -1.7621
C 0.8867 -1.0739 -0.3887
H -0.3550 3.5859 -0.1763
C 1.8045 -1.8054 -0.1110
O 0.9958 1.9458 -0.9357
H -2.5919 1.2613 -0.7825
H -2.9320 1.0660 0.9408
SMILES: CC#C[C@H]1CC[C@H](O)C1=O

21
C4H10BNO5
N -0.4886 -2.5790 -0.5129
H 1.6121 -0.9713 -0.6618
O -0.8066 -0.6331 -1.7418
H -0.1709 -2.9711 0.3649
O -1.6108 -0.8372 1.8405
C 2.1453 2.7937 0.1441
H 1.0654 -1.0497 1.0154
B -1.7110 -0.5753 0.5076
H 1.5176 3.2887 -0.5916
H -2.3676 -0.5040 2.3265
O 2.0727 1.3719 -0.0205
C -0.5339 -1.1158 -0.4290
H -1.4212 -2.9416 -0.6729
O -0.1210 1.5210 0.4252
H -2.7290 0.0949 -0.9602
H 1.8160 3.0748 1.1406
C 0.8512 0.8570 0.1604
H 3.1875 3.0501 -0.0043
O -2.8427 -0.0443 -0.0155
C 0.8375 -0.6393 0.0286
H -0.3018 -1.1904 -2.3431
SMILES: COC(=O)C[C@](N)(O)B(O)O